Calculated heats of reaction (gas phase, 298.15 K, ±0.02 to 0.05 eV)

{"reaction": "C=CCOC=CP(C)C + hydrogen ([H][H]) → C=CCOCCP(C)C", "type": "hydrogenation of the C=C bond", "delta_h_ev": -0.998, "gibbs_energy_of_reaction_ev": -0.639}
{"reaction": "C=CCOC=CP(C)C + water (O) → CP(C)C=COCCCO", "type": "addition of water to the C=C bond", "delta_h_ev": -0.462, "gibbs_energy_of_reaction_ev": 0.040}
{"reaction": "C#CCNS(=O)(=O)CS(C)(=O)=O + hydrogen ([H][H]) → C=CCNS(=O)(=O)CS(C)(=O)=O", "type": "hydrogenation of the C#C bond to C=C", "delta_h_ev": -1.884, "gibbs_energy_of_reaction_ev": -1.490}
{"reaction": "C#CCNS(=O)(=O)CS(C)(=O)=O + chlorine (ClCl) → C#CC(Cl)NS(=O)(=O)CS(C)(=O)=O + hydrogen chloride (Cl)", "type": "chlorination of a saturated carbon", "delta_h_ev": -1.237, "gibbs_energy_of_reaction_ev": -1.186}
{"reaction": "CCCC(O)CS(C)(=O)=O + methane (C) → ethane (CC) + CCC(O)CS(C)(=O)=O", "type": "exchange of groups with methane", "delta_h_ev": 0.082, "gibbs_energy_of_reaction_ev": 0.050}
{"reaction": "CCCC(O)CS(C)(=O)=O + methane (C) → 1-butanol (CCCCO) + CCS(C)(=O)=O", "type": "exchange of groups with methane", "delta_h_ev": 0.333, "gibbs_energy_of_reaction_ev": 0.199}
{"reaction": "3-difluoromethylpyridine (FC(F)c1cccnc1) + methane (C) → 3-methylpyridine (Cc1cccnc1) + FCF", "type": "exchange of groups with methane", "delta_h_ev": 0.199, "gibbs_energy_of_reaction_ev": 0.098}
{"reaction": "3-difluoromethylpyridine (FC(F)c1cccnc1) + chlorine (ClCl) → FC(F)c1ccc(Cl)nc1 + hydrogen chloride (Cl)", "type": "chlorination of the aromatic ring", "delta_h_ev": -1.314, "gibbs_energy_of_reaction_ev": -1.294}
{"reaction": "CC(=O)NC(=Nc1nncn1C(F)(F)F)C1CCNC1 + nitric acid (O[N+](=O)[O-]) → CC(=O)NC(=Nc1nnc([N+](=O)[O-])n1C(F)(F)F)C1CCNC1 + water (O)", "type": "nitration of the aromatic ring with nitric acid", "delta_h_ev": -0.569, "gibbs_energy_of_reaction_ev": -0.496}
{"reaction": "CC(=O)NC(=Nc1nncn1C(F)(F)F)C1CCNC1 + chlorine (ClCl) → CC(=O)NC(=Nc1nncn1C(F)(F)F)C1CNC(Cl)C1 + hydrogen chloride (Cl)", "type": "chlorination of a saturated carbon", "delta_h_ev": -1.341, "gibbs_energy_of_reaction_ev": -1.296}
{"reaction": "CSCOC(=O)C(N)C(C)=O + methane (C) → CC(=O)CN + CSCOC(C)=O", "type": "exchange of groups with methane", "delta_h_ev": 0.092, "gibbs_energy_of_reaction_ev": -0.079}
{"reaction": "CSCOC(=O)C(N)C(C)=O + hydrogen ([H][H]) → CSCOC(=O)C(N)C(C)O", "type": "hydrogenation of the C=O bond", "delta_h_ev": -0.739, "gibbs_energy_of_reaction_ev": -0.342}